## Calculated deprotonation enthalpies of NC(=O)N1CCN(C2CC2)CC1 (isolated molecules, 298.15 K, ±0.5 kcal/mol)

ion formed,atom,deprotonation enthalpy (kcal/mol)
[NH-]C(=O)N1CCN(C2CC2)CC1,N,358.2